**Conformers of CC(C)(C)CSCCO (computed, isolated molecules, atoms numbered as in the SMILES, hydrogens last, ±0.1 kcal/mol)**

| conformer | shape | relative energy (kcal/mol) |
| --- | --- | --- |
| 1 | C1-C2-C5-S6 -180°; C2-C5-S6-C7 100°; C5-S6-C7-C8 77°; S6-C7-C8-O9 58°; C7-C8-O9-H25 -51° | 0.00 |
| 2 | C1-C2-C5-S6 -61°; C2-C5-S6-C7 -175°; C5-S6-C7-C8 -74°; S6-C7-C8-O9 -57°; C7-C8-O9-H25 48° | 0.20 |
| 3 | C1-C2-C5-S6 58°; C2-C5-S6-C7 -89°; C5-S6-C7-C8 -135°; S6-C7-C8-O9 63°; C7-C8-O9-H25 -53° | 0.79 |
| 4 | C1-C2-C5-S6 179°; C2-C5-S6-C7 174°; C5-S6-C7-C8 -100°; S6-C7-C8-O9 55°; C7-C8-O9-H25 -61° | 1.18 |
| 5 | C1-C2-C5-S6 63°; C2-C5-S6-C7 -177°; C5-S6-C7-C8 154°; S6-C7-C8-O9 -65°; C7-C8-O9-H25 51° | 1.48 |